Isomers, computed (isolated molecules, 298.15 K, ±1.6 kJ/mol)

**C11H16F3N3O5S2**

isomer: relative enthalpy (kJ/mol)
- O=S(=O)(CCO[C@H]1[C@H](OC(F)(F)F)CCCC[C@H]1S)c1nnno1: 3.5
- O=S(=O)(CCO[C@@H]1[C@H](OC(F)(F)F)CCCC[C@H]1S)c1nnno1: 0.0
- O=S(=O)(CCO[C@H]1[C@@H](S)CCCC[C@H]1OC(F)(F)F)c1nnno1: 11.7
- O=S(=O)(CCO[C@H]1[C@H](S)CCCC[C@@H]1OC(F)(F)F)c1nnno1: 5.4

**C6H12O2S**

- CSCCCCC(=O)O: 5.8
- CS[C@H]1COCC[C@H]1O: 98.9
- C=C(C)CCS(C)(=O)=O: 128.2
- O=C(O)CCCCCS: 0.0
- CO[C@H]1CCC[C@@H](S)O1: 110.6
- C=C(C)C[C@H](O)[S@@](C)=O: 176.9
- CS(=O)(=O)CC1CCC1: 157.3
- C=CCCOC[S@](C)=O: 249.3
- COC(=O)[C@H](C)CSC: 44.0
- CCCC(=O)SCCO: 53.1
- C[S@](=O)[C@H]1CC[C@@H](O)C1: 114.7
- C[C@H](CC=O)C[S@](C)=O: 150.2